## Bonds broken and formed, computed (isolated molecules, 298.15 K, bond dissociation enthalpies in kcal/mol, from a machine-learned potential, ±0.5 kcal/mol)

CC(=O)CC(O)F + O -> O=C(CO)CC(O)F + [H][H]; broken C-H in CC(=O)CC(O)F 96.2, O-H in O 118.6; formed C-O in O=C(CO)CC(O)F 89.3, H-H in [H][H] 104.1; ΔH 214.8 - 193.4 = 21.4 kcal/mol

CC(=O)CC(O)NC(C)=O + O -> CC(=O)O + CC(=O)NC(C)O; broken C-C in CC(=O)CC(O)NC(C)=O 87.2, O-H in O 118.6; formed C-O in CC(=O)O 109.3, C-H in CC(=O)NC(C)O 103.5; ΔH 205.8 - 212.8 = -7.0 kcal/mol

CC(=O)CC(O)OC(C)=O + Br -> CC(=O)Br + CC(=O)CC(O)O; broken C-O in CC(=O)CC(O)OC(C)=O 100.1, Br-H in Br 87.2; formed C-Br in CC(=O)Br 69.3, O-H in CC(=O)CC(O)O 108.0; ΔH 187.3 - 177.3 = 10.0 kcal/mol

CC(=O)CC(O)[N+](=O)[O-] + S -> O=C(CS)CC(O)[N+](=O)[O-] + [H][H]; broken C-H in CC(=O)CC(O)[N+](=O)[O-] 96.3, S-H in S 90.9; formed C-S in O=C(CS)CC(O)[N+](=O)[O-] 68.5, H-H in [H][H] 104.1; ΔH 187.2 - 172.6 = 14.6 kcal/mol

CC(=O)CC(O)c1ccc(C#N)cc1 + [H][H] -> CC(=O)CCO + N#Cc1ccccc1; broken C-C in CC(=O)CC(O)c1ccc(C#N)cc1 99.7, H-H in [H][H] 104.1; formed C-H in CC(=O)CCO 94.6, C-H in N#Cc1ccccc1 113.2; ΔH 203.8 - 207.8 = -4.0 kcal/mol

CC(=O)CC(O)c1ccc(Cl)cc1 + O -> OC(O)c1ccc(Cl)cc1 + CC(C)=O; broken C-C in CC(=O)CC(O)c1ccc(Cl)cc1 71.5, O-H in O 118.6; formed C-O in OC(O)c1ccc(Cl)cc1 87.1, C-H in CC(C)=O 96.4; ΔH 190.1 - 183.5 = 6.6 kcal/mol

CC(=O)CC(O)c1ccco1 + ClCl -> OC(CCl)c1ccco1 + CC(=O)Cl; broken C-C in CC(=O)CC(O)c1ccco1 87.0, Cl-Cl in ClCl 57.8; formed C-Cl in OC(CCl)c1ccco1 86.4, C-Cl in CC(=O)Cl 84.2; ΔH 144.8 - 170.6 = -25.8 kcal/mol